Calculated enthalpies of homolysis (isolated molecules, 298.15 K, from a machine-learned potential, ±2 kJ/mol)

**C(=CC1CCC1)c1ccccc1**

bond: radicals formed | enthalpy of homolysis (kJ/mol)
C-C: [CH]=CC1CCC1 + phenyl radical, [c]1ccccc1 | 488
C-H: [c]1ccc(C=CC2CCC2)cc1 + hydrogen atom, [H] | 473
C-H: [c]1cccc(C=CC2CCC2)c1 + hydrogen atom, [H] | 470
C-H: [c]1ccccc1C=CC1CCC1 + hydrogen atom, [H] | 470
C-H: [C](=Cc1ccccc1)C1CCC1 + hydrogen atom, [H] | 449
C-H: [C](=CC1CCC1)c1ccccc1 + hydrogen atom, [H] | 435
C-C: [CH]=Cc1ccccc1 + [CH]1CCC1 | 429
C-H: [CH]1CCC1C=Cc1ccccc1 + hydrogen atom, [H] | 421
C-H: [CH]1CC(C=Cc2ccccc2)C1 + hydrogen atom, [H] | 420
C-H: C(=Cc1ccccc1)[C]1CCC1 + hydrogen atom, [H] | 336

**CC(=O)Oc1cccc(CCCl)c1**

C-H: CC(=O)Oc1[c]ccc(CCCl)c1 + hydrogen atom, [H] | 478
C-H: CC(=O)Oc1[c]c(CCCl)ccc1 + hydrogen atom, [H] | 475
C-H: CC(=O)Oc1cc[c]c(CCCl)c1 + hydrogen atom, [H] | 475
C-H: CC(=O)Oc1c[c]cc(CCCl)c1 + hydrogen atom, [H] | 473
C-C: CC(=O)Oc1c[c]ccc1 + [CH2]CCl | 432
C-O: CC([O])=O + ClCCc1c[c]ccc1 | 419
C-H: [CH2]C(=O)Oc1cccc(CCCl)c1 + hydrogen atom, [H] | 412
C-H: CC(=O)Oc1cccc(C[CH]Cl)c1 + hydrogen atom, [H] | 411
C-C: methyl radical, [CH3] + O=[C]Oc1cccc(CCCl)c1 | 395
C-H: CC(=O)Oc1cccc([CH]CCl)c1 + hydrogen atom, [H] | 372
C-Cl: [CH2]Cc1cccc(OC(C)=O)c1 + chlorine atom, [Cl] | 358
C-C: [CH2]c1cccc(OC(C)=O)c1 + [CH2]Cl | 322
C-O: acetyl radical, C[C]=O + [O]c1cccc(CCCl)c1 | 321